**Bonds broken and formed (computed, isolated molecules, 298.15 K, bond dissociation enthalpies in kcal/mol, machine-learned potential, ±0.5 kcal/mol)**

O=C=CC=CC=O + C -> CC=C=O + C=CC=O
Broken: C-C in O=C=CC=CC=O 110.3, C-H in C 104.7
Formed: C-C in CC=C=O 92.2, C-H in C=CC=O 111.9
ΔH = 215.0 - 204.1 = 10.9 kcal/mol

O=C=CC=CF + CCl -> CC=C=O + FC=CCl
Broken: C-C in O=C=CC=CF 110.3, C-Cl in CCl 83.6
Formed: C-C in CC=C=O 92.2, C-Cl in FC=CCl 95.6
ΔH = 193.9 - 187.8 = 6.1 kcal/mol

O=C=CC=CO + CCl -> CC=C=O + OC=CCl
Broken: C-C in O=C=CC=CO 107.6, C-Cl in CCl 83.6
Formed: C-C in CC=C=O 92.2, C-Cl in OC=CCl 97.8
ΔH = 191.2 - 190.0 = 1.2 kcal/mol